## Conformers of O/N=C/[C@@H]1CCCCNCC1, computed (gas phase, atoms numbered as in the SMILES, hydrogens last, machine-learned potential, ±0.1 kcal/mol)

conformer	shape	energy above the lowest (kcal/mol)
1	H12-O1-N2-C3 180°; N2-C3-C4-C5 -122°	0.00
2	H12-O1-N2-C3 180°; N2-C3-C4-C5 6°	0.17
3	H12-O1-N2-C3 -180°; N2-C3-C4-C5 123°	0.48
4	H12-O1-N2-C3 180°; N2-C3-C4-C5 -118°	1.74
5	H12-O1-N2-C3 180°; N2-C3-C4-C5 -122°	2.14